Tautomeric equilibria, computed (gas phase, 298.15 K, ±1 kJ/mol)

| tautomer A | tautomer B | ΔH (A to B) (kJ/mol) | ΔG (A to B) (kJ/mol) |
| --- | --- | --- | --- |
| CC(O)=CF | C=C(O)CF | 10 | 10 |
| CC(O)=CF | CC(=O)CF | -38 | -41 |